Calculated isomers (gas phase, 298.15 K):

C6H11NO (±0.8 kJ/mol)

isomer	enthalpy above the lowest of these (kJ/mol)
C=CC[C@H]1N[C@H]1CO	5.9
C=CC[C@H]1N[C@@H]1CO	0.0

C7H11NO2 (±1.9 kJ/mol)

isomer	enthalpy above the lowest of these (kJ/mol)
N#CC(O)(O)CC1CCC1	24.0
C=CC/C=N/COC(C)=O	3.1
C=C(/C=C/C(=O)OC)CN	2.5
C=CN[C@H](C=C)OC(C)=O	0.0

C19H16FNO3 (±1.4 kJ/mol)

isomer	enthalpy above the lowest of these (kJ/mol)
C#Cc1cnc(F)cc1C(=O)O[C@H]1COC[C@H]1Cc1ccccc1	3.5
C#Cc1cnc(F)cc1C(=O)O[C@H]1COC[C@@H]1Cc1ccccc1	0.0

C8H13NOSi (±2 kJ/mol)

isomer	enthalpy above the lowest of these (kJ/mol)
C#CC[C@](O)(C#N)[Si](C)(C)C	78.0
N[C@](O)([SiH3])Cc1ccccc1	0.0

C6H15O3P (±1.9 kJ/mol)

isomer	enthalpy above the lowest of these (kJ/mol)
CP(C)COCOCCO	336.8
COC[C@H](O)CP(C)(C)=O	141.9
COP(=O)(CC(C)C)OC	0.0

C13H28BNO3S2 (±1.3 kJ/mol)

isomer	enthalpy above the lowest of these (kJ/mol)
CS[C@]1([C@](C)(CCO)CB(O)O)CCCCS[C@H](N)C1	15.3
CS[C@]1([C@@](C)(CCO)CB(O)O)CCCCS[C@H](N)C1	12.7
CS[C@]1([C@](C)(CCO)CB(O)O)CCCCS[C@@H](N)C1	7.8
CS[C@]1([C@@](C)(CCO)CB(O)O)CCCCS[C@@H](N)C1	0.0